## Electron affinities of radicals, calculated (isolated molecules, 298.15 K, machine-learned potential, ±1.9 kJ/mol)

| radical | anion | electron affinity (kJ/mol) |
| --- | --- | --- |
| [O]C(=O)CNC(=O)O | O=C([O-])CNC(=O)O | 419 |
| O=C(O)[CH]NC(=O)O | O=C(O)[CH-]NC(=O)O | 202 |
| O=C(O)C[N]C(=O)O | O=C(O)C[N-]C(=O)O | 360 |
| [O]C(=O)NCC(=O)O | O=C(O)CNC(=O)[O-] | 416 |
| [O]C(=O)N(CF)B(O)O | O=C([O-])N(CF)B(O)O | 418 |
| [O]C(=O)N(CO)[N+](=O)[O-] | O=C([O-])N(CO)[N+](=O)[O-] | 443 |